## Reaction enthalpies from bond strengths (calculated, gas phase, 298.15 K, bond dissociation enthalpies in kcal/mol, ±0.6 kcal/mol)

CCCNC(=O)c1cccc(C(=O)OC)c1 + ClCl -> CCCl + COC(=O)c1cccc(C(=O)NCCl)c1
Broken: C-C in CCCNC(=O)c1cccc(C(=O)OC)c1 82.5, Cl-Cl in ClCl 57.8
Formed: C-Cl in CCCl 84.7, C-Cl in COC(=O)c1cccc(C(=O)NCCl)c1 77.3
ΔH = 140.3 - 162.0 = -21.7 kcal/mol

CCCNC(=O)c1cccc(CN)c1 + F -> CCF + CNC(=O)c1cccc(CN)c1
Broken: C-C in CCCNC(=O)c1cccc(CN)c1 82.2, F-H in F 136.3
Formed: C-F in CCF 113.1, C-H in CNC(=O)c1cccc(CN)c1 93.1
ΔH = 218.5 - 206.2 = 12.3 kcal/mol